# Effects of one substituent, calculated (isolated molecules, 298.15 K, machine-learned potential, ±0.6 kcal/mol)

## Bond dissociation enthalpy

| substituent | molecule | product | bond dissociation enthalpy (kcal/mol) |
| --- | --- | --- | --- |
| trifluoromethyl | O=S(=O)(NCC1CC1)c1cccc(C(F)(F)F)c1 | O=[S](=O)NCC1CC1 + FC(F)(F)c1c[c]ccc1 | 84.4 |
| fluoro | O=S(=O)(NCC1CC1)c1cccc(F)c1 | O=[S](=O)NCC1CC1 + Fc1c[c]ccc1 | 84.4 |
| hydroxymethyl | O=S(=O)(NCC1CC1)c1cccc(CO)c1 | O=[S](=O)NCC1CC1 + OCc1c[c]ccc1 | 84.7 |
| ethyl | CCc1cccc(S(=O)(=O)NCC2CC2)c1 | CCc1c[c]ccc1 + O=[S](=O)NCC1CC1 | 85.5 |
| acetoxy | CC(=O)Oc1cccc(S(=O)(=O)NCC2CC2)c1 | CC(=O)Oc1c[c]ccc1 + O=[S](=O)NCC1CC1 | 86.4 |

| substituent | molecule | product | bond dissociation enthalpy (kcal/mol) |
| --- | --- | --- | --- |
| tert-butyl | C#Cc1ccc(C(C)(C)C)cc1 | C#Cc1c[c]c(C(C)(C)C)cc1 + [H] | 111.5 |
| ethyl | C#Cc1ccc(CC)cc1 | C#Cc1c[c]c(CC)cc1 + [H] | 112.7 |
| methyl | (4-methylphenyl)acetylene (C#Cc1ccc(C)cc1) | C#Cc1c[c]c(C)cc1 + [H] | 112.7 |
| hydroxy | C#Cc1ccc(O)cc1 | C#Cc1c[c]c(O)cc1 + [H] | 113.5 |
| bromo | C#Cc1ccc(Br)cc1 | C#Cc1c[c]c(Br)cc1 + [H] | 114.2 |

## Deprotonation enthalpy

| substituent | molecule | product | deprotonation enthalpy (kcal/mol) |
| --- | --- | --- | --- |
| acetyl | CC(=O)CC(=O)Nc1cccc(C(N)=O)c1 | CC(=O)[CH-]C(=O)Nc1cccc(C(N)=O)c1 | 327.7 |
| ethynyl | C#CCC(=O)Nc1cccc(C(N)=O)c1 | C#C[CH-]C(=O)Nc1cccc(C(N)=O)c1 | 342.6 |
| mercapto | NC(=O)c1cccc(NC(=O)CS)c1 | NC(=O)c1cccc(NC(=O)[CH-]S)c1 | 348.2 |
| hydroxymethyl | NC(=O)c1cccc(NC(=O)CCO)c1 | NC(=O)c1cccc(NC(=O)[CH-]CO)c1 | 354.0 |
| ethyl | CCCC(=O)Nc1cccc(C(N)=O)c1 | CC[CH-]C(=O)Nc1cccc(C(N)=O)c1 | 360.1 |